Conformers, computed (isolated molecules, atoms numbered as in the SMILES, hydrogens last, ±0.4 kJ/mol)

CN(CC(F)(F)F)[C@H]1CCS[C@@H](S(C)(=O)=O)C1

conformer,shape,energy above the lowest (kJ/mol)
1,C1-N2-C3-C4 -70°; N2-C3-C4-F5 177°; C1-N2-C8-C9 -177°; S11-C12-S13-C14 -60°; N2 on C8 equatorial; S13 on C12 equatorial,0.0
2,C1-N2-C3-C4 100°; N2-C3-C4-F5 -178°; C1-N2-C8-C9 -161°; S11-C12-S13-C14 -57°; N2 on C8 equatorial; S13 on C12 equatorial,0.6
3,C1-N2-C3-C4 -75°; N2-C3-C4-F5 173°; C1-N2-C8-C9 -81°; S11-C12-S13-C14 63°; N2 on C8 equatorial; S13 on C12 equatorial,2.0
4,C1-N2-C3-C4 72°; N2-C3-C4-F5 -55°; C1-N2-C8-C9 57°; S11-C12-S13-C14 -57°,2.6
5,C1-N2-C3-C4 71°; N2-C3-C4-F5 -56°; C1-N2-C8-C9 54°; S11-C12-S13-C14 61°; N2 on C8 equatorial; S13 on C12 equatorial,3.1

CN(CC(F)(F)F)[C@H]1CS[C@]1(Cl)S(C)(=O)=O

conformer,shape,energy above the lowest (kJ/mol)
1,C1-N2-C3-C4 73°; N2-C3-C4-F5 -63°; C1-N2-C8-C9 -37°; S10-C11-S13-C14 65°,0.0
2,C1-N2-C3-C4 -66°; N2-C3-C4-F5 65°; C1-N2-C8-C9 178°; S10-C11-S13-C14 55°,1.1
3,C1-N2-C3-C4 66°; N2-C3-C4-F5 172°; C1-N2-C8-C9 -28°; S10-C11-S13-C14 173°,1.4
4,C1-N2-C3-C4 -84°; N2-C3-C4-F5 -178°; C1-N2-C8-C9 59°; S10-C11-S13-C14 59°,2.1
5,C1-N2-C3-C4 58°; N2-C3-C4-F5 53°; C1-N2-C8-C9 53°; S10-C11-S13-C14 59°,3.3

CN(CC(F)(F)F)[C@H]1CS[C@@]1(Cl)S(C)(=O)=O

conformer,shape,energy above the lowest (kJ/mol)
1,C1-N2-C3-C4 -98°; N2-C3-C4-F5 178°; C1-N2-C8-C9 171°; S10-C11-S13-C14 -70°,0.0
2,C1-N2-C3-C4 -68°; N2-C3-C4-F5 -165°; C1-N2-C8-C9 54°; S10-C11-S13-C14 -65°,14.6
3,C1-N2-C3-C4 -64°; N2-C3-C4-F5 -55°; C1-N2-C8-C9 175°; S10-C11-S13-C14 58°,17.6
4,C1-N2-C3-C4 54°; N2-C3-C4-F5 -71°; C1-N2-C8-C9 48°; S10-C11-S13-C14 57°,18.3

CN(CC(F)(F)F)c1ccccc1C#N

conformer,shape,energy above the lowest (kJ/mol)
1,C1-N2-C3-C4 -72°; N2-C3-C4-F5 -57°; C1-N2-C8-C9 20°,0.0
2,C1-N2-C3-C4 -68°; N2-C3-C4-F5 -53°; C1-N2-C8-C9 20°,0.1
3,C1-N2-C3-C4 78°; N2-C3-C4-F5 49°; C1-N2-C8-C9 12°,8.0
4,C1-N2-C3-C4 96°; N2-C3-C4-F5 62°; C1-N2-C8-C9 -100°,9.9
5,C1-N2-C3-C4 -81°; N2-C3-C4-F5 -58°; C1-N2-C8-C9 -145°,10.0

CN(CC(F)(F)F)c1cnccn1

conformer,shape,energy above the lowest (kJ/mol)
1,C1-N2-C3-C4 -75°; N2-C3-C4-F5 -57°; C1-N2-C8-C9 -3°,0.0
2,C1-N2-C3-C4 -97°; N2-C3-C4-F5 59°; C1-N2-C8-C9 -180°,5.0
3,C1-N2-C3-C4 -80°; N2-C3-C4-F5 61°; C1-N2-C8-C9 174°,5.6

CN(CC(F)(F)F)c1ncncc1N(O)/C=C/c1cscn1

conformer,shape,energy above the lowest (kJ/mol)
1,C1-N2-C3-C4 -82°; N2-C3-C4-F5 -59°; C1-N2-C8-N9 -169°; C12-C13-N14-O15 -54°; C13-N14-O15-H30 -102°,0.0
2,C1-N2-C3-C4 -81°; N2-C3-C4-F5 -178°; C1-N2-C8-N9 -166°; C12-C13-N14-O15 -54°; C13-N14-O15-H30 -101°,0.0
3,C1-N2-C3-C4 -139°; N2-C3-C4-F5 62°; C1-N2-C8-N9 -113°; C12-C13-N14-O15 -119°; C13-N14-O15-H30 -65°,0.7
4,C1-N2-C3-C4 -69°; N2-C3-C4-F5 -47°; C1-N2-C8-N9 156°; C12-C13-N14-O15 -25°; C13-N14-O15-H30 -107°,6.4
5,C1-N2-C3-C4 -158°; N2-C3-C4-F5 59°; C1-N2-C8-N9 -64°; C12-C13-N14-O15 135°; C13-N14-O15-H30 67°,11.6